**Conformers of Clc1c(CCCc2ccccc2)nnc2ccccc12, computed (isolated molecules, atoms numbered as in the SMILES, hydrogens last, machine-learned potential, ±0.1 kcal/mol)**

conformer: shape | relative energy (kcal/mol)
- 1: C2-C3-C4-C5 72°; C3-C4-C5-C6 51°; C4-C5-C6-C7 -78°; C5-C6-C7-C8 124° | 0.00
- 2: C2-C3-C4-C5 117°; C3-C4-C5-C6 -73°; C4-C5-C6-C7 64°; C5-C6-C7-C8 -127° | 0.25
- 3: C2-C3-C4-C5 82°; C3-C4-C5-C6 69°; C4-C5-C6-C7 67°; C5-C6-C7-C8 80° | 1.43